Tautomeric equilibria (calculated, isolated molecules, 298.15 K, from a machine-learned potential, ±0.7 kcal/mol):

tautomer A,tautomer B,ΔH (A to B) (kcal/mol),ΔG (A to B) (kcal/mol)
O=Cc1ncc(Cc2ccccc2)cn1,OC=c1ncc(=Cc2ccccc2)cn1,14.8,15.6